Reaction enthalpies from bond strengths (computed, isolated molecules, 298.15 K, bond dissociation enthalpies in kcal/mol, from a machine-learned potential, ±0.6 kcal/mol)

N#CC1CCCC1C(F)(F)F + N (ammonia) -> N#CC1CCCC1N + FC(F)F (fluoroform)
Broken: C-C in N#CC1CCCC1C(F)(F)F 97.6, N-H in N (ammonia) 107.2
Formed: C-N in N#CC1CCCC1N 85.7, C-H in FC(F)F (fluoroform) 106.6
ΔH = 204.8 - 192.3 = 12.5 kcal/mol

COS(=O)(=O)c1cccc(N)c1 + Cl (hydrogen chloride) -> CCl (chloromethane) + Nc1cccc(S(=O)(=O)O)c1
Broken: C-O in COS(=O)(=O)c1cccc(N)c1 86.8, Cl-H in Cl (hydrogen chloride) 103.0
Formed: C-Cl in CCl (chloromethane) 83.6, O-H in Nc1cccc(S(=O)(=O)O)c1 108.0
ΔH = 189.8 - 191.6 = -1.8 kcal/mol